Vibrations, calculated (gas phase, harmonic):

C=CCOC(=N)CO, C5H9NO2:

Frequencies (harmonic, cm-1): 50, 89, 129, 135, 200, 260, 291, 327, 424, 552, 567, 575, 702, 906, 920, 942, 958, 999, 1002, 1012, 1037, 1110, 1125, 1151, 1213, 1271, 1322, 1340, 1396, 1404, 1452, 1464, 1495, 1506, 1699, 1727, 3045, 3052, 3080, 3113, 3158, 3169, 3257, 3503, 3848
Zero-point energy: 3.842 eV
Entropy at 298.15 K (vibrations below 60 cm^-1 counted as 60): 390.3 J/(mol K)
Rotational constants (GHz): 5.465, 0.981, 0.843

C=CCOC(=N)Cc1ccncc1, C10H12N2O:

Frequencies (harmonic, cm-1): 20, 25, 65, 68, 114, 132, 200, 244, 304, 328, 336, 383, 507, 549, 564, 568, 595, 678, 686, 762, 817, 866, 871, 888, 928, 942, 955, 960, 983, 1005, 1007, 1011, 1012, 1037, 1092, 1106, 1115, 1150, 1192, 1236, 1244, 1270, 1274, 1315, 1321, 1370, 1388, 1436, 1446, 1457, 1477, 1505, 1534, 1612, 1651, 1696, 1716, 3045, 3056, 3080, 3102, 3157, 3169, 3173, 3174, 3191, 3194, 3256, 3517
Zero-point energy: 5.587 eV
Entropy at 298.15 K (vibrations below 60 cm^-1 counted as 60): 464.8 J/(mol K)
Rotational constants (GHz): 2.837, 0.310, 0.308